# Calculated effects of one substituent (gas phase, 298.15 K, ±1.9 kJ/mol)

## Bond dissociation enthalpy

substituent: molecule; product; bond dissociation enthalpy (kJ/mol)
4-cyanophenyl: N#Cc1ccc(C=C=CF)cc1; N#Cc1ccc(C=C=[C]F)cc1 + [H]; 403.5
4-pyridyl: FC=C=Cc1ccncc1; F[C]=C=Cc1ccncc1 + [H]; 407.0
mercapto: FC=C=CS; F[C]=C=CS + [H]; 417.4
chloromethyl: FC=C=CCCl; F[C]=C=CCCl + [H]; 430.3
H: C=C=CF; C=C=[C]F + [H]; 432.2
fluoromethyl: FC=C=CCF; F[C]=C=CCF + [H]; 432.5

## Deprotonation enthalpy

substituent: molecule; product; deprotonation enthalpy (kJ/mol)
carboxy: O=C(NC(C(=O)O)C(F)(F)F)c1ccccc1; O=C([N-]C(C(=O)O)C(F)(F)F)c1ccccc1; 1353.9
nitro: O=C(NC([N+](=O)[O-])C(F)(F)F)c1ccccc1; O=C([N-]C([N+](=O)[O-])C(F)(F)F)c1ccccc1; 1374.4
cyano: N#CC(NC(=O)c1ccccc1)C(F)(F)F; N#CC([N-]C(=O)c1ccccc1)C(F)(F)F; 1377.7
chloro: O=C(NC(Cl)C(F)(F)F)c1ccccc1; O=C([N-]C(Cl)C(F)(F)F)c1ccccc1; 1389.4
acetamido: CC(=O)NC(NC(=O)c1ccccc1)C(F)(F)F; CC(=O)NC([N-]C(=O)c1ccccc1)C(F)(F)F; 1393.2
trifluoromethyl: O=C(NC(C(F)(F)F)C(F)(F)F)c1ccccc1; O=C([N-]C(C(F)(F)F)C(F)(F)F)c1ccccc1; 1394.2
hydroxymethyl: O=C(NC(CO)C(F)(F)F)c1ccccc1; O=C([N-]C(CO)C(F)(F)F)c1ccccc1; 1396.2
mercapto: O=C(NC(S)C(F)(F)F)c1ccccc1; O=C([N-]C(S)C(F)(F)F)c1ccccc1; 1397.2
fluoro: O=C(NC(F)C(F)(F)F)c1ccccc1; O=C([N-]C(F)C(F)(F)F)c1ccccc1; 1401.3
acetyl: CC(=O)C(NC(=O)c1ccccc1)C(F)(F)F; CC(=O)C([N-]C(=O)c1ccccc1)C(F)(F)F; 1405.2
amino: NC(NC(=O)c1ccccc1)C(F)(F)F; NC([N-]C(=O)c1ccccc1)C(F)(F)F; 1414.2
methoxycarbonyl: COC(=O)C(NC(=O)c1ccccc1)C(F)(F)F; COC(=O)C([N-]C(=O)c1ccccc1)C(F)(F)F; 1415.9
ethynyl: C#CC(NC(=O)c1ccccc1)C(F)(F)F; C#CC([N-]C(=O)c1ccccc1)C(F)(F)F; 1416.8
dimethylamino: CN(C)C(NC(=O)c1ccccc1)C(F)(F)F; CN(C)C([N-]C(=O)c1ccccc1)C(F)(F)F; 1423.8
vinyl: C=CC(NC(=O)c1ccccc1)C(F)(F)F; C=CC([N-]C(=O)c1ccccc1)C(F)(F)F; 1426.2
tert-butyl: CC(C)(C)C(NC(=O)c1ccccc1)C(F)(F)F; CC(C)(C)C([N-]C(=O)c1ccccc1)C(F)(F)F; 1428.7
methyl: CC(NC(=O)c1ccccc1)C(F)(F)F; CC([N-]C(=O)c1ccccc1)C(F)(F)F; 1429.0
cyclopropyl: O=C(NC(C1CC1)C(F)(F)F)c1ccccc1; O=C([N-]C(C1CC1)C(F)(F)F)c1ccccc1; 1429.9
isopropyl: CC(C)C(NC(=O)c1ccccc1)C(F)(F)F; CC(C)C([N-]C(=O)c1ccccc1)C(F)(F)F; 1430.5
ethyl: CCC(NC(=O)c1ccccc1)C(F)(F)F; CCC([N-]C(=O)c1ccccc1)C(F)(F)F; 1431.0

## Proton affinity

substituent: molecule; product; proton affinity (kJ/mol)
cyano: N#CCOC(=O)CC#N; N#CCOC(=[OH+])CC#N; 738.6
trifluoromethyl: N#CCC(=O)OCC(F)(F)F; N#CCC(=[OH+])OCC(F)(F)F; 748.8
fluoro: N#CCC(=O)OCF; N#CCC(=[OH+])OCF; 753.0
chloro: N#CCC(=O)OCCl; N#CCC(=[OH+])OCCl; 758.4
bromo: N#CCC(=O)OCBr; N#CCC(=[OH+])OCBr; 760.0
hydroxy: N#CCC(=O)OCO; N#CCC(=[OH+])OCO; 778.0
mercapto: N#CCC(=O)OCS; N#CCC(=[OH+])OCS; 779.8
ethynyl: C#CCOC(=O)CC#N; C#CCOC(=[OH+])CC#N; 782.5
carboxy: N#CCC(=O)OCC(=O)O; N#CCC(=[OH+])OCC(=O)O; 787.1
methylthio: CSCOC(=O)CC#N; CSCOC(=[OH+])CC#N; 794.5
methyl: CCOC(=O)CC#N; CCOC(=[OH+])CC#N; 794.6
acetyl: CC(=O)COC(=O)CC#N; CC(=O)COC(=[OH+])CC#N; 796.8
ethyl: CCCOC(=O)CC#N; CCCOC(=[OH+])CC#N; 797.1
methoxy: COCOC(=O)CC#N; COCOC(=[OH+])CC#N; 797.2
vinyl: C=CCOC(=O)CC#N; C=CCOC(=[OH+])CC#N; 797.5
tert-butyl: CC(C)(C)COC(=O)CC#N; CC(C)(C)COC(=[OH+])CC#N; 801.4
cyclopropyl: N#CCC(=O)OCC1CC1; N#CCC(=[OH+])OCC1CC1; 804.3
acetoxy: CC(=O)OCOC(=O)CC#N; CC(=O)OCOC(=[OH+])CC#N; 815.4
benzyl: N#CCC(=O)OCCc1ccccc1; N#CCC(=[OH+])OCCc1ccccc1; 816.0
hydroxymethyl: N#CCC(=O)OCCO; N#CCC(=[OH+])OCCO; 823.8